Conformers of NCC[C@H](CC=O)C1CC1, computed (isolated molecules, atoms numbered as in the SMILES, hydrogens last, ±0.4 kJ/mol)

conformer	shape	ΔE (kJ/mol)
1	H11-N1-C2-C3 -178°; N1-C2-C3-C4 60°; C2-C3-C4-C5 -173°; C3-C4-C5-C6 68°; C4-C5-C6-O7 -120°	0.0
2	H11-N1-C2-C3 -178°; N1-C2-C3-C4 -80°; C2-C3-C4-C5 49°; C3-C4-C5-C6 59°; C4-C5-C6-O7 16°	0.9
3	H11-N1-C2-C3 67°; N1-C2-C3-C4 60°; C2-C3-C4-C5 -171°; C3-C4-C5-C6 -64°; C4-C5-C6-O7 -1°	1.9
4	H11-N1-C2-C3 -59°; N1-C2-C3-C4 179°; C2-C3-C4-C5 62°; C3-C4-C5-C6 66°; C4-C5-C6-O7 8°	5.6
5	H11-N1-C2-C3 66°; N1-C2-C3-C4 59°; C2-C3-C4-C5 -174°; C3-C4-C5-C6 75°; C4-C5-C6-O7 134°	7.0